Geometry, calculated (isolated molecules, Å, at the energy minimum)

C#CN1C[C@H](C)[C@H]1/C(C[C@@H](O)c1cnccn1)=N/OB(O)O, C13H17BN4O4

39
C13H17BN4O4
C 0.8067 3.8243 0.3351
H 1.3358 -0.5828 -2.1321
H 0.7208 4.5013 1.1468
H -0.9472 -1.6978 0.3721
C 1.9148 -2.5566 3.4744
C 1.2236 0.3956 -2.5898
H 2.8814 -3.0089 3.6473
H 2.1418 -0.1232 -4.4687
H 1.1320 0.5084 0.3731
H -0.7196 1.5095 -2.7314
H -3.9686 0.9608 -1.4912
N 1.5983 -2.2585 2.2100
C 2.1726 1.4678 -2.0101
C 0.4091 -1.7039 2.0065
H 2.7202 1.1528 -1.1201
C 0.0374 1.2131 -2.0050
H 1.3083 -2.5510 5.5374
O 0.9505 -1.9650 -0.3180
H -1.4442 -1.0180 2.8786
H 0.3898 -0.3205 -4.4457
C -0.6543 0.6492 -0.8023
C 1.2109 0.3075 -4.1008
H 2.8577 1.9374 -2.7155
H 1.6819 -2.2978 0.2221
N 0.9949 2.3049 -1.7023
C 0.0617 -1.3433 0.5819
C 0.9004 3.1042 -0.6312
C 1.0417 -2.3036 4.5194
O -4.5202 -0.3367 1.3376
B -3.9051 0.1638 0.2361
N -0.1626 -1.7552 4.3218
N -1.9334 0.6397 -0.8821
H 1.0948 1.2973 -4.5442
C -0.4710 -1.4571 3.0646
O -2.5178 0.1186 0.2885
H -0.3707 0.6590 1.2801
C 0.0923 0.1877 0.4133
O -4.5910 0.6596 -0.8206
H -5.4734 -0.2826 1.2647

Rotational constants (GHz): 0.298, 0.213, 0.155

CN(C)[C@]12CC[C@H](C#N)[C@H]1[C@H](N[C@@H](Cl)CN)C2, C12H21ClN4

38
C12H21ClN4
H 1.3483 -1.8094 2.5157
H 1.2499 1.9936 3.5182
Cl -3.5611 -0.7373 -0.5442
H -0.0910 0.8531 3.3171
C 2.1303 -1.4604 -0.7483
C -0.5700 -0.6263 0.8686
C -0.3508 -0.7693 -0.6622
C -2.3651 -0.3586 -1.9663
C 3.4969 -0.9362 -0.8262
H -1.1628 1.0473 -1.2446
H -4.0337 0.2864 -3.1240
H -1.2744 0.1654 1.1145
N 1.2413 1.0518 1.6620
H 1.0630 -2.9580 0.3673
H 1.3693 0.5778 -1.0407
C 0.5554 2.1865 1.0664
H -2.3065 -1.3282 -2.4511
H 0.7498 2.2386 -0.0021
N 4.5768 -0.5245 -0.8742
H -3.8203 1.8790 -1.3648
H -0.5332 2.1724 1.2251
C 1.7911 -1.3533 1.6310
H -2.4513 0.8255 -3.7135
H 1.9232 -1.9900 -1.6791
N -3.1226 1.9425 -2.0950
C 1.1222 -0.3328 -0.5021
C 0.9291 -0.2286 1.0477
C 0.9716 1.0314 3.0918
H 2.8023 -3.0343 0.6384
H -0.4562 -1.7957 -1.0196
H -0.8831 -1.5341 1.3828
H -3.3962 2.6930 -2.7123
H 1.5633 0.2613 3.5802
N -1.1129 0.0807 -1.5459
C -3.0610 0.6799 -2.8215
C 1.9648 -2.3562 0.4922
H 0.9423 3.0991 1.5163
H 2.7611 -0.9322 1.9024

Rotational constants (GHz): 0.641, 0.254, 0.233

CN(C)[C@]12CC[C@H](C#N)[C@H]1[C@@H](N[C@@H](Cl)CN)C2, C12H21ClN4

38
C12H21ClN4
H 3.2050 2.1655 1.4287
H -1.1156 1.0354 -0.5819
H 1.1901 1.8623 2.1624
H 4.1897 1.8686 -0.0085
N -1.0557 -1.5923 -0.5032
H 1.0611 3.0567 -1.4002
C -0.1168 0.7289 -0.8939
C 1.0775 -0.5595 0.4167
C -2.0528 -1.5649 -1.4995
C 1.9198 2.9908 -0.7346
N 2.4593 -0.9374 3.5448
C 3.3071 1.5352 0.5352
H 2.0620 -0.9989 0.2838
H -1.3421 0.2526 1.5894
H 0.6721 -1.1672 -1.6415
C 1.5848 -0.9066 2.7878
C 0.4938 -0.8253 1.8120
C 0.3832 1.5651 1.4899
C 0.9648 0.9871 0.1902
H -4.0619 -2.6535 -2.9526
N -4.3299 -2.2143 -2.0819
C -0.3928 0.4014 2.1034
H -3.6150 -1.9579 -0.1502
H -0.5923 0.5248 3.1657
H 2.7923 3.3704 -1.2641
C 0.1224 -0.7881 -0.7775
C -3.2705 -2.3673 -1.1003
H -5.1735 -2.6668 -1.7604
H -2.3217 -0.5433 -1.7489
H -0.7942 -2.5501 -0.2985
H 1.7379 3.6432 0.1314
H -0.0758 -1.7525 1.8606
H 3.4746 0.5114 0.8626
Cl -1.4513 -2.2433 -3.1248
H 0.1064 1.1491 -1.8706
N 2.1583 1.6082 -0.3539
H -0.2455 2.4364 1.3082
H -2.9548 -3.4039 -0.9257

Rotational constants (GHz): 0.688, 0.238, 0.207

N=C(CBr)OCOC(F)(F)F, C4H5BrF3NO2

16
C4H5BrF3NO2
H 0.1916 0.4858 -1.5501
H -1.6159 -1.3348 1.7058
N 0.2586 -1.9618 -0.8123
C -0.7016 -1.8874 1.5156
F -1.1118 2.3974 -0.0900
H 1.7982 0.1213 -0.8624
C -0.0455 -1.3729 0.2617
O 1.0539 1.9035 -0.3060
H -0.0295 -1.7668 2.3593
C 0.0615 2.7663 -0.6014
Br -1.1646 -3.7530 1.4087
H -0.0100 -2.9399 -0.7678
O 0.2126 -0.0597 0.4402
C 0.8282 0.5668 -0.6720
F -0.1149 2.8914 -1.9194
F 0.3891 3.9438 -0.1100

Rotational constants (GHz): 2.762, 0.231, 0.224

Oc1ccc2ccc(C(F)(F)F)cc2n1, C10H6F3NO

21
C10H6F3NO
O 2.0384 2.6600 -2.4199
H -1.4887 0.8850 2.2501
C -0.0483 2.3655 0.4800
N 1.1567 0.7787 -1.4947
H 2.3540 1.9497 -2.9911
H -0.5146 2.9739 1.2431
F -0.0876 -3.8956 -0.5806
H 0.8851 3.9957 -0.5600
C 0.3948 0.2029 -0.5171
C 1.2934 2.0723 -1.4659
C -0.7121 -3.2973 0.4340
C -1.0099 0.2987 1.4775
C -0.5262 -1.8093 0.4297
H 0.7185 -1.7664 -1.3156
F -0.2473 -3.8438 1.5663
C -0.2330 0.9576 0.4982
H -1.7535 -1.5698 2.1932
C 0.7122 2.9327 -0.4962
F -2.0087 -3.6273 0.3549
C -1.1577 -1.0628 1.4481
C 0.2348 -1.2001 -0.5343

Rotational constants (GHz): 1.522, 0.321, 0.278

O=C[C@H]1CN[C@H]2Cc3ncnnc3[C@@H]2C1, C10H12N4O

27
C10H12N4O
C 0.5735 0.7628 -1.3545
H 1.9300 -1.0438 -2.9704
H -1.5882 0.6357 0.1870
H 1.2571 2.1824 4.6214
H -1.9654 -0.5664 2.2716
C -0.0386 -0.2066 -2.3888
H 1.6075 1.0003 -1.6102
N 0.1232 0.8276 3.5315
C 1.0957 1.7618 3.6393
C -0.9948 -0.2809 0.3003
H -2.1389 0.1155 -2.0708
C 0.8227 0.8342 1.2615
C -0.9935 -0.6368 1.7911
C -0.0024 0.3688 2.3092
H 1.0498 -0.8277 0.0004
H -0.1097 0.3192 -3.3472
O 0.6790 -2.5073 -2.4027
H -1.7492 -1.4894 -2.6803
C 0.9279 -1.3429 -2.6096
H 0.0175 1.7023 -1.3559
N 1.8752 2.2432 2.6852
H -1.0092 -2.1096 -0.5753
C 0.4680 0.1056 0.0050
N 1.7380 1.7591 1.4322
C -1.4323 -0.7132 -1.9867
H -0.6057 -1.6491 1.9426
N -1.5369 -1.2449 -0.6258

Rotational constants (GHz): 1.450, 0.395, 0.349